# Proton affinities, computed (isolated molecules, 298.15 K, ±0.6 kcal/mol)

## C=CC(NC=CC1CCC1)C(C)(C)C

| ion formed | atom | proton affinity (kcal/mol) |
| --- | --- | --- |
| C=CC([NH2+]C=CC1CCC1)C(C)(C)C | N | 226.6 |

## C=CC(NC=CC1CO1)OC(C)=O

| ion formed | atom | proton affinity (kcal/mol) |
| --- | --- | --- |
| C=CC([NH2+]C=CC1CO1)OC(C)=O | N | 219.4 |

## C=CC(NC=CCC#N)C(F)F

| ion formed | atom | proton affinity (kcal/mol) |
| --- | --- | --- |
| C=CC([NH2+]C=CCC#N)C(F)F | N | 210.7 |
| C=CC(NC=CCC#[NH+])C(F)F | N | 195.8 |

## C=CC(NC=CCC(C)=O)C(=O)O

| ion formed | atom | proton affinity (kcal/mol) |
| --- | --- | --- |
| C=CC([NH2+]C=CCC(C)=O)C(=O)O | N | 226.1 |

## C=CC(NC=CCC(C)=O)C(C)=O

| ion formed | atom | proton affinity (kcal/mol) |
| --- | --- | --- |
| C=CC([NH2+]C=CCC(C)=O)C(C)=O | N | 229.2 |
| C=CC(NC=CCC(C)=O)C(C)=[OH+] | O | 211.3 |

## C=CC(NC=CCC(C)=O)c1ccncc1

| ion formed | atom | proton affinity (kcal/mol) |
| --- | --- | --- |
| C=CC(NC=CCC(C)=O)c1cc[nH+]cc1 | N | 233.2 |
| C=CC([NH2+]C=CCC(C)=O)c1ccncc1 | N | 226.4 |
| C=CC(NC=CCC(C)=[OH+])c1ccncc1 | O | 209.6 |

## C=CC(NC=CCC)C(N)=O

| ion formed | atom | proton affinity (kcal/mol) |
| --- | --- | --- |
| C=CC([NH2+]C=CCC)C(N)=O | N | 224.5 |
| C=CC(NC=CCC)C(N)=[OH+] | O | 216.9 |

## C=CC(NC=CCCO)NC(C)=O

| ion formed | atom | proton affinity (kcal/mol) |
| --- | --- | --- |
| C=CC(NC(C)=O)[NH2+]C=CCCO | N | 231.2 |
| C=CC(NC=CCCO)NC(C)=[OH+] | O | 223.0 |

## C=CC(NC=CCCl)C(F)(F)F

| ion formed | atom | proton affinity (kcal/mol) |
| --- | --- | --- |
| C=CC([NH2+]C=CCCl)C(F)(F)F | N | 209.3 |

## C=CC(NC=CCF)[N+](=O)[O-]

| ion formed | atom | proton affinity (kcal/mol) |
| --- | --- | --- |
| C=CC([NH2+]C=CCF)[N+](=O)[O-] | N | 204.9 |

## C=CC(NC=CCN)C1CC1

| ion formed | atom | proton affinity (kcal/mol) |
| --- | --- | --- |
| C=CC([NH2+]C=CCN)C1CC1 | N | 233.7 |
| C=CC(NC=CC[NH3+])C1CC1 | N | 230.2 |

## C=CC(NC=CCO)OC(C)=O

| ion formed | atom | proton affinity (kcal/mol) |
| --- | --- | --- |
| C=CC([NH2+]C=CCO)OC(C)=O | N | 223.5 |